Heats of reaction (computed, gas phase, 298.15 K, ±0.7 kcal/mol)

reaction,type,heat of reaction (kcal/mol)
COc1ccc([N+](=O)[O-])o1 + 3 hydrogen ([H][H]) ⇌ COc1ccc(N)o1 + 2 water (O),reduction of the nitro group with hydrogen,-111.6
COc1ccc([N+](=O)[O-])o1 + nitric acid (O[N+](=O)[O-]) ⇌ COc1cc([N+](=O)[O-])c([N+](=O)[O-])o1 + water (O),nitration of the aromatic ring with nitric acid,-16.8
COc1ccc([N+](=O)[O-])o1 + chlorine (ClCl) ⇌ O=[N+]([O-])c1ccc(OCCl)o1 + hydrogen chloride (Cl),chlorination of a saturated carbon,-28.1
COc1ccc([N+](=O)[O-])o1 + chlorine (ClCl) ⇌ COc1cc(Cl)c([N+](=O)[O-])o1 + hydrogen chloride (Cl),chlorination of the aromatic ring,-23.4
COc1ccc([N+](=O)[O-])o1 + nitric acid (O[N+](=O)[O-]) ⇌ COc1oc([N+](=O)[O-])cc1[N+](=O)[O-] + water (O),nitration of the aromatic ring with nitric acid,-23.5
COc1ccc([N+](=O)[O-])o1 + chlorine (ClCl) ⇌ COc1oc([N+](=O)[O-])cc1Cl + hydrogen chloride (Cl),chlorination of the aromatic ring,-23.7
COc1ccc([SiH3])o1 + chlorine (ClCl) ⇌ [SiH3]c1ccc(OCCl)o1 + hydrogen chloride (Cl),chlorination of a saturated carbon,-28.8
COc1ccc([SiH3])o1 + nitric acid (O[N+](=O)[O-]) ⇌ COc1oc([SiH3])cc1[N+](=O)[O-] + water (O),nitration of the aromatic ring with nitric acid,-26.3
COc1ccc([SiH3])o1 + chlorine (ClCl) ⇌ COc1oc([SiH3])cc1Cl + hydrogen chloride (Cl),chlorination of the aromatic ring,-24.1
COc1ccc([SiH3])o1 + nitric acid (O[N+](=O)[O-]) ⇌ COc1cc([N+](=O)[O-])c([SiH3])o1 + water (O),nitration of the aromatic ring with nitric acid,-29.3
CP(C)(=O)c1ccc(F)o1 + nitric acid (O[N+](=O)[O-]) ⇌ CP(C)(=O)c1oc(F)cc1[N+](=O)[O-] + water (O),nitration of the aromatic ring with nitric acid,-22.8
CP(C)(=O)c1ccc(F)o1 + chlorine (ClCl) ⇌ CP(C)(=O)c1oc(F)cc1Cl + hydrogen chloride (Cl),chlorination of the aromatic ring,-23.2
CP(C)(=O)c1ccc(F)o1 + chlorine (ClCl) ⇌ CP(C)(=O)c1cc(Cl)c(F)o1 + hydrogen chloride (Cl),chlorination of the aromatic ring,-23.7
CP(C)(=O)c1ccc(F)o1 + chlorine (ClCl) ⇌ CP(=O)(CCl)c1ccc(F)o1 + hydrogen chloride (Cl),chlorination of a saturated carbon,-23.3
CP(C)(=O)c1ccc(F)o1 + nitric acid (O[N+](=O)[O-]) ⇌ CP(C)(=O)c1cc([N+](=O)[O-])c(F)o1 + water (O),nitration of the aromatic ring with nitric acid,-22.8
2-dimethylphosphorylfuran (CP(C)(=O)c1ccco1) + chlorine (ClCl) ⇌ CP(C)(=O)c1ccc(Cl)o1 + hydrogen chloride (Cl),chlorination of the aromatic ring,-26.6
2-dimethylphosphorylfuran (CP(C)(=O)c1ccco1) + nitric acid (O[N+](=O)[O-]) ⇌ CP(C)(=O)c1cc([N+](=O)[O-])co1 + water (O),nitration of the aromatic ring with nitric acid,-25.7
2-dimethylphosphorylfuran (CP(C)(=O)c1ccco1) + chlorine (ClCl) ⇌ CP(=O)(CCl)c1ccco1 + hydrogen chloride (Cl),chlorination of a saturated carbon,-23.4
2-dimethylphosphorylfuran (CP(C)(=O)c1ccco1) + nitric acid (O[N+](=O)[O-]) ⇌ CP(C)(=O)c1ccc([N+](=O)[O-])o1 + water (O),nitration of the aromatic ring with nitric acid,-24.7
2-dimethylphosphorylfuran (CP(C)(=O)c1ccco1) + chlorine (ClCl) ⇌ CP(C)(=O)c1cc(Cl)co1 + hydrogen chloride (Cl),chlorination of the aromatic ring,-25.5
CP(C)c1ccc(CC#N)o1 + chlorine (ClCl) ⇌ CP(C)c1cc(Cl)c(CC#N)o1 + hydrogen chloride (Cl),chlorination of the aromatic ring,-25.9
CP(C)c1ccc(CC#N)o1 + water (O) ⇌ CP(C)c1ccc(CC(N)=O)o1,addition of water to the C≡N bond,-19.7
CP(C)c1ccc(CC#N)o1 + chlorine (ClCl) ⇌ CP(C)c1ccc(C(Cl)C#N)o1 + hydrogen chloride (Cl),chlorination of a saturated carbon,-21.7
CP(C)c1ccc(CC#N)o1 + nitric acid (O[N+](=O)[O-]) ⇌ CP(C)c1oc(CC#N)cc1[N+](=O)[O-] + water (O),nitration of the aromatic ring with nitric acid,-25.9
CP(C)c1ccc(CC#N)o1 + chlorine (ClCl) ⇌ CP(CCl)c1ccc(CC#N)o1 + hydrogen chloride (Cl),chlorination of a saturated carbon,-25.2
CP(C)c1ccc(CC#N)o1 + chlorine (ClCl) ⇌ CP(C)c1oc(CC#N)cc1Cl + hydrogen chloride (Cl),chlorination of the aromatic ring,-25.2
CP(C)c1ccc(CC#N)o1 + methane (C) ⇌ acetonitrile (CC#N) + Cc1ccc(P(C)C)o1,exchange of groups with methane,-1.3
CP(C)c1ccc(CC#N)o1 + methane (C) ⇌ hydrogen cyanide (C#N) + CCc1ccc(P(C)C)o1,exchange of groups with methane,6.9
CP(C)c1ccc(CCl)o1 + chlorine (ClCl) ⇌ CP(C)c1cc(Cl)c(CCl)o1 + hydrogen chloride (Cl),chlorination of the aromatic ring,-26.6
CP(C)c1ccc(CCl)o1 + water (O) ⇌ CP(C)c1ccc(CO)o1 + hydrogen chloride (Cl),exchange of chlorine for hydroxyl,5.6
CP(C)c1ccc(CCl)o1 + chlorine (ClCl) ⇌ CP(C)c1oc(CCl)cc1Cl + hydrogen chloride (Cl),chlorination of the aromatic ring,-25.9
CP(C)c1ccc(CCl)o1 + methane (C) ⇌ chloromethane (CCl) + Cc1ccc(P(C)C)o1,exchange of groups with methane,1.6
CP(C)c1ccc(CCl)o1 + chlorine (ClCl) ⇌ CP(C)c1ccc(C(Cl)Cl)o1 + hydrogen chloride (Cl),chlorination of a saturated carbon,-24.6
CP(C)c1ccc(CCl)o1 + chlorine (ClCl) ⇌ CP(CCl)c1ccc(CCl)o1 + hydrogen chloride (Cl),chlorination of a saturated carbon,-25.5
CP(C)c1ccc(CCl)o1 + nitric acid (O[N+](=O)[O-]) ⇌ CP(C)c1oc(CCl)cc1[N+](=O)[O-] + water (O),nitration of the aromatic ring with nitric acid,-26.9
CP(C)c1ccc(CCl)o1 + nitric acid (O[N+](=O)[O-]) ⇌ CP(C)c1cc([N+](=O)[O-])c(CCl)o1 + water (O),nitration of the aromatic ring with nitric acid,-26.9
CP(C)c1ccc(F)o1 + nitric acid (O[N+](=O)[O-]) ⇌ CP(C)c1cc([N+](=O)[O-])c(F)o1 + water (O),nitration of the aromatic ring with nitric acid,-24.2
CP(C)c1ccc(F)o1 + nitric acid (O[N+](=O)[O-]) ⇌ CP(C)c1oc(F)cc1[N+](=O)[O-] + water (O),nitration of the aromatic ring with nitric acid,-25.7
CP(C)c1ccc(F)o1 + chlorine (ClCl) ⇌ CP(C)c1oc(F)cc1Cl + hydrogen chloride (Cl),chlorination of the aromatic ring,-25.8
CP(C)c1ccc(F)o1 + chlorine (ClCl) ⇌ CP(CCl)c1ccc(F)o1 + hydrogen chloride (Cl),chlorination of a saturated carbon,-25.3
CP(C)c1ccc(F)o1 + chlorine (ClCl) ⇌ CP(C)c1cc(Cl)c(F)o1 + hydrogen chloride (Cl),chlorination of the aromatic ring,-24.1
CP(C)c1ccc([Si](C)(C)C)o1 + chlorine (ClCl) ⇌ CP(C)c1oc([Si](C)(C)C)cc1Cl + hydrogen chloride (Cl),chlorination of the aromatic ring,-26.4
CP(C)c1ccc([Si](C)(C)C)o1 + chlorine (ClCl) ⇌ CP(CCl)c1ccc([Si](C)(C)C)o1 + hydrogen chloride (Cl),chlorination of a saturated carbon,-26.1
CP(C)c1ccc([Si](C)(C)C)o1 + nitric acid (O[N+](=O)[O-]) ⇌ CP(C)c1cc([N+](=O)[O-])c([Si](C)(C)C)o1 + water (O),nitration of the aromatic ring with nitric acid,-29.8
CP(C)c1ccc([Si](C)(C)C)o1 + chlorine (ClCl) ⇌ CP(C)c1cc(Cl)c([Si](C)(C)C)o1 + hydrogen chloride (Cl),chlorination of the aromatic ring,-27.2
CP(C)c1ccc([Si](C)(C)C)o1 + nitric acid (O[N+](=O)[O-]) ⇌ CP(C)c1oc([Si](C)(C)C)cc1[N+](=O)[O-] + water (O),nitration of the aromatic ring with nitric acid,-28.1
CP(C)c1ccc([Si](C)(C)C)o1 + chlorine (ClCl) ⇌ CP(C)c1ccc([Si](C)(C)CCl)o1 + hydrogen chloride (Cl),chlorination of a saturated carbon,-25.5
CS(=O)(=O)Oc1ccc(C2CC2)o1 + chlorine (ClCl) ⇌ O=S(=O)(CCl)Oc1ccc(C2CC2)o1 + hydrogen chloride (Cl),chlorination of a saturated carbon,-21.0
CS(=O)(=O)Oc1ccc(C2CC2)o1 + hydrogen ([H][H]) ⇌ CCCc1ccc(OS(C)(=O)=O)o1,opening of the three-membered ring with hydrogen,-36.6
CS(=O)(=O)Oc1ccc(C2CC2)o1 + nitric acid (O[N+](=O)[O-]) ⇌ CS(=O)(=O)Oc1oc(C2CC2)cc1[N+](=O)[O-] + water (O),nitration of the aromatic ring with nitric acid,-26.4
CS(=O)(=O)Oc1ccc(C2CC2)o1 + nitric acid (O[N+](=O)[O-]) ⇌ CS(=O)(=O)Oc1cc([N+](=O)[O-])c(C2CC2)o1 + water (O),nitration of the aromatic ring with nitric acid,-27.6
CS(=O)(=O)Oc1ccc(C2CC2)o1 + chlorine (ClCl) ⇌ CS(=O)(=O)Oc1oc(C2CC2)cc1Cl + hydrogen chloride (Cl),chlorination of the aromatic ring,-25.9
CS(=O)(=O)Oc1ccc(C2CC2)o1 + chlorine (ClCl) ⇌ CS(=O)(=O)Oc1ccc(C2(Cl)CC2)o1 + hydrogen chloride (Cl),chlorination of a saturated carbon,-27.8
CS(=O)(=O)Oc1ccc(C2CC2)o1 + water (O) ⇌ CS(=O)(=O)O + Oc1ccc(C2CC2)o1,hydrolysis of the sulfonate or sulfate,-1.1
CS(=O)(=O)Oc1ccc(C2CC2)o1 + hydrogen ([H][H]) ⇌ CC(C)c1ccc(OS(C)(=O)=O)o1,opening of the three-membered ring with hydrogen,-37.3
CS(=O)(=O)Oc1ccc(S)o1 + chlorine (ClCl) ⇌ CS(=O)(=O)Oc1cc(Cl)c(S)o1 + hydrogen chloride (Cl),chlorination of the aromatic ring,-24.3
CS(=O)(=O)Oc1ccc(S)o1 + nitric acid (O[N+](=O)[O-]) ⇌ CS(=O)(=O)Oc1oc(S)cc1[N+](=O)[O-] + water (O),nitration of the aromatic ring with nitric acid,-24.9
CS(=O)(=O)Oc1ccc(S)o1 + chlorine (ClCl) ⇌ CS(=O)(=O)Oc1oc(S)cc1Cl + hydrogen chloride (Cl),chlorination of the aromatic ring,-24.4
CS(=O)(=O)Oc1ccc(S)o1 + nitric acid (O[N+](=O)[O-]) ⇌ CS(=O)(=O)Oc1cc([N+](=O)[O-])c(S)o1 + water (O),nitration of the aromatic ring with nitric acid,-26.5
CS(=O)(=O)Oc1ccc(S)o1 + water (O) ⇌ CS(=O)(=O)O + Oc1ccc(S)o1,hydrolysis of the sulfonate or sulfate,-1.0
CS(=O)(=O)Oc1ccc(S)o1 + chlorine (ClCl) ⇌ O=S(=O)(CCl)Oc1ccc(S)o1 + hydrogen chloride (Cl),chlorination of a saturated carbon,-19.9
CS(=O)(=O)c1ccc(C(=O)OO)o1 + methane (C) ⇌ Cc1ccc(S(C)(=O)=O)o1 + performic acid (O=COO),exchange of groups with methane,2.8
CS(=O)(=O)c1ccc(C(=O)OO)o1 + hydrogen ([H][H]) ⇌ CS(=O)(=O)c1ccc(C(=O)O)o1 + water (O),reduction of the hydroperoxide with hydrogen,-80.1
CS(=O)(=O)c1ccc(C(=O)OO)o1 + dimethyl sulfide (CSC) ⇌ CS(=O)(=O)c1ccc(C(=O)O)o1 + dimethyl sulfoxide (CS(C)=O),oxidation of dimethyl sulfide by the hydroperoxide,-49.6
CS(=O)(=O)c1ccc(C(=O)OO)o1 + chlorine (ClCl) ⇌ O=C(OO)c1ccc(S(=O)(=O)CCl)o1 + hydrogen chloride (Cl),chlorination of a saturated carbon,-22.4
CS(=O)(=O)c1ccc(C(=O)OO)o1 + chlorine (ClCl) ⇌ CS(=O)(=O)c1cc(Cl)c(C(=O)OO)o1 + hydrogen chloride (Cl),chlorination of the aromatic ring,-23.5
CS(=O)(=O)c1ccc(C(=O)OO)o1 + chlorine (ClCl) ⇌ CS(=O)(=O)c1oc(C(=O)OO)cc1Cl + hydrogen chloride (Cl),chlorination of the aromatic ring,-22.4
CS(=O)(=O)c1ccc(C(=O)OO)o1 + nitric acid (O[N+](=O)[O-]) ⇌ CS(=O)(=O)c1oc(C(=O)OO)cc1[N+](=O)[O-] + water (O),nitration of the aromatic ring with nitric acid,-18.4
CS(=O)(=O)c1ccc(C(=O)OO)o1 + nitric acid (O[N+](=O)[O-]) ⇌ CS(=O)(=O)c1cc([N+](=O)[O-])c(C(=O)OO)o1 + water (O),nitration of the aromatic ring with nitric acid,-16.9
CS(=O)(=O)c1ccc(CC#N)o1 + chlorine (ClCl) ⇌ CS(=O)(=O)c1cc(Cl)c(CC#N)o1 + hydrogen chloride (Cl),chlorination of the aromatic ring,-24.9
CS(=O)(=O)c1ccc(CC#N)o1 + methane (C) ⇌ hydrogen cyanide (C#N) + CCc1ccc(S(C)(=O)=O)o1,exchange of groups with methane,5.6
CS(=O)(=O)c1ccc(CC#N)o1 + nitric acid (O[N+](=O)[O-]) ⇌ CS(=O)(=O)c1cc([N+](=O)[O-])c(CC#N)o1 + water (O),nitration of the aromatic ring with nitric acid,-23.7
CS(=O)(=O)c1ccc(CC#N)o1 + chlorine (ClCl) ⇌ CS(=O)(=O)c1ccc(C(Cl)C#N)o1 + hydrogen chloride (Cl),chlorination of a saturated carbon,-21.4
CS(=O)(=O)c1ccc(CC#N)o1 + chlorine (ClCl) ⇌ CS(=O)(=O)c1oc(CC#N)cc1Cl + hydrogen chloride (Cl),chlorination of the aromatic ring,-23.1
CS(=O)(=O)c1ccc(CC#N)o1 + chlorine (ClCl) ⇌ N#CCc1ccc(S(=O)(=O)CCl)o1 + hydrogen chloride (Cl),chlorination of a saturated carbon,-22.7
CS(=O)(=O)c1ccc(CC#N)o1 + methane (C) ⇌ acetonitrile (CC#N) + Cc1ccc(S(C)(=O)=O)o1,exchange of groups with methane,-2.7
CS(=O)(=O)c1ccc(CC#N)o1 + water (O) ⇌ CS(=O)(=O)c1ccc(CC(N)=O)o1,addition of water to the C≡N bond,-20.8